Computed reaction enthalpies from bond strengths (isolated molecules, 298.15 K, bond dissociation enthalpies in kJ/mol, from a machine-learned potential, ±2 kJ/mol):

CC(C=O)CCC(N)=O + S -> O=CS + CCCCC(N)=O; broken C-C in CC(C=O)CCC(N)=O 352, S-H in S 380; formed C-S in O=CS 309, C-H in CCCCC(N)=O 415; ΔH 732 - 724 = 8 kJ/mol